Computed conformers (gas phase, atoms numbered as in the SMILES, hydrogens last, from a machine-learned potential, ±0.004 eV)

O=C(O)[C@@]1(Br)CCOC[C@@H]1/N=C\[C@@H]1CC[C@@H](CO)[C@@H](O[C@H]2CO2)C1:

conformer	shape	ΔE (eV)
1	O1-C2-O3-H25 0°; O1-C2-C4-Br5 93°; C9-C10-N11-C12 120°; N11-C12-C13-C14 -76°; C15-C16-C17-O18 -168°; hydrogen bond O18-H···O20 2.07 Å	0.000
2	O1-C2-O3-H25 -3°; O1-C2-C4-Br5 96°; C9-C10-N11-C12 104°; N11-C12-C13-C14 -150°; C15-C16-C17-O18 -176°	0.126
3	O1-C2-O3-H25 -173°; O1-C2-C4-Br5 -118°; C9-C10-N11-C12 89°; N11-C12-C13-C14 -148°; C15-C16-C17-O18 -176°; hydrogen bond O3-H···N11 1.90 Å	0.146
4	O1-C2-O3-H25 -3°; O1-C2-C4-Br5 98°; C9-C10-N11-C12 129°; N11-C12-C13-C14 -90°; C15-C16-C17-O18 -176°	0.163
5	O1-C2-O3-H25 -1°; O1-C2-C4-Br5 94°; C9-C10-N11-C12 111°; N11-C12-C13-C14 -143°; C15-C16-C17-O18 178°	0.177

O=C(O)[C@@]1(C#CC2CCCCC2)CCN(CNc2cccnc2)N1:

conformer	shape	ΔE (eV)
1	O1-C2-O3-H25 0°; O1-C2-C4-C5 142°; C14-N15-C16-N17 169°; N15-C16-N17-C18 60°; C16-N17-C18-C19 20°; C6 on C7 equatorial	0.000
2	O1-C2-O3-H25 -2°; O1-C2-C4-C5 -151°; C14-N15-C16-N17 -70°; N15-C16-N17-C18 91°; C16-N17-C18-C19 33°; C6 on C7 axial	0.037
3	O1-C2-O3-H25 -2°; O1-C2-C4-C5 -153°; C14-N15-C16-N17 -77°; N15-C16-N17-C18 179°; C16-N17-C18-C19 166°; C6 on C7 equatorial	0.080
4	O1-C2-O3-H25 -1°; O1-C2-C4-C5 97°; C14-N15-C16-N17 68°; N15-C16-N17-C18 61°; C16-N17-C18-C19 10°; C6 on C7 equatorial	0.114
5	O1-C2-O3-H25 -2°; O1-C2-C4-C5 97°; C14-N15-C16-N17 -59°; N15-C16-N17-C18 -174°; C16-N17-C18-C19 -21°; C6 on C7 equatorial; hydrogen bond N24-H···O1 2.22 Å	0.136

O=C(O)[C@@]1(C#CCCO)CCC[C@@H]2CCC[C@@H]21:

conformer	shape	ΔE (eV)
1	O1-C2-O3-H18 -2°; O1-C2-C4-C5 109°; C6-C7-C8-O9 -60°; C7-C8-O9-H23 54°; C2 on C4 axial; C5 on C4 equatorial; C14 on C13 equatorial; C16 on C17 axial	0.000
2	O1-C2-O3-H18 0°; O1-C2-C4-C5 -6°; C6-C7-C8-O9 -57°; C7-C8-O9-H23 65°; C2 on C4 axial; C5 on C4 equatorial; C14 on C13 equatorial; C16 on C17 axial; hydrogen bond O9-H···O1 2.16 Å	0.044
3	O1-C2-O3-H18 -2°; O1-C2-C4-C5 108°; C6-C7-C8-O9 179°; C7-C8-O9-H23 70°; C2 on C4 axial; C5 on C4 equatorial; C14 on C13 equatorial; C16 on C17 axial	0.061
4	O1-C2-O3-H18 -2°; O1-C2-C4-C5 109°; C6-C7-C8-O9 178°; C7-C8-O9-H23 71°; C2 on C4 axial; C5 on C4 equatorial; C14 on C13 equatorial; C16 on C17 axial	0.062
5	O1-C2-O3-H18 -2°; O1-C2-C4-C5 108°; C6-C7-C8-O9 -65°; C7-C8-O9-H23 175°; C2 on C4 axial; C5 on C4 equatorial; C14 on C13 equatorial; C16 on C17 axial	0.081

O=C(O)[C@@]1(C#CCCO)CCC[C@H]2CCC[C@@H]21:

conformer	shape	ΔE (eV)
1	O1-C2-O3-H18 0°; O1-C2-C4-C5 137°; C6-C7-C8-O9 59°; C7-C8-O9-H23 -58°; C2 on C4 equatorial; C5 on C4 axial; C14 on C13 equatorial; C16 on C17 equatorial	0.000
2	O1-C2-O3-H18 0°; O1-C2-C4-C5 -1°; C6-C7-C8-O9 -59°; C7-C8-O9-H23 55°; C2 on C4 equatorial; C5 on C4 axial; C14 on C13 equatorial; C16 on C17 equatorial	0.019
3	O1-C2-O3-H18 0°; O1-C2-C4-C5 139°; C6-C7-C8-O9 -178°; C7-C8-O9-H23 -71°; C2 on C4 equatorial; C5 on C4 axial; C14 on C13 equatorial; C16 on C17 equatorial	0.064
4	O1-C2-O3-H18 0°; O1-C2-C4-C5 137°; C6-C7-C8-O9 178°; C7-C8-O9-H23 70°; C2 on C4 equatorial; C5 on C4 axial; C14 on C13 equatorial; C16 on C17 equatorial	0.066
5	O1-C2-O3-H18 -1°; O1-C2-C4-C5 -158°; C6-C7-C8-O9 179°; C7-C8-O9-H23 179°; C2 on C4 equatorial; C5 on C4 axial; C14 on C13 equatorial; C16 on C17 equatorial	0.068

O=C(O)[C@@]1(C#CCCO)CCC[C@H]2CCC[C@H]21:

conformer	shape	ΔE (eV)
1	O1-C2-O3-H18 0°; O1-C2-C4-C5 28°; C6-C7-C8-O9 58°; C7-C8-O9-H23 -64°; C2 on C4 equatorial; C5 on C4 axial; C14 on C13 equatorial; C16 on C17 axial; hydrogen bond O9-H···O1 2.24 Å	0.000
2	O1-C2-O3-H18 1°; O1-C2-C4-C5 -123°; C6-C7-C8-O9 179°; C7-C8-O9-H23 70°; C2 on C4 equatorial; C5 on C4 axial; C14 on C13 equatorial; C16 on C17 axial	0.075
3	O1-C2-O3-H18 1°; O1-C2-C4-C5 -125°; C6-C7-C8-O9 67°; C7-C8-O9-H23 -169°; C2 on C4 equatorial; C5 on C4 axial; C14 on C13 equatorial; C16 on C17 axial	0.107
4	O1-C2-O3-H18 0°; O1-C2-C4-C5 -125°; C6-C7-C8-O9 -68°; C7-C8-O9-H23 169°; C2 on C4 equatorial; C5 on C4 axial; C14 on C13 equatorial; C16 on C17 axial	0.107
5	O1-C2-O3-H18 1°; O1-C2-C4-C5 -123°; C6-C7-C8-O9 69°; C7-C8-O9-H23 -168°; C2 on C4 equatorial; C5 on C4 axial; C14 on C13 equatorial; C16 on C17 axial	0.116

O=C(O)[C@@]1(C(=O)Cc2nncs2)COc2ncnnc21:

conformer	shape	ΔE (eV)
1	O1-C2-O3-H21 2°; O1-C2-C4-C5 12°; C2-C4-C5-O6 95°; C4-C5-C7-C8 -84°; C5-C7-C8-N9 -1°	0.000
2	O1-C2-O3-H21 1°; O1-C2-C4-C5 22°; C2-C4-C5-O6 -169°; C4-C5-C7-C8 56°; C5-C7-C8-N9 7°	0.067
3	O1-C2-O3-H21 1°; O1-C2-C4-C5 -2°; C2-C4-C5-O6 110°; C4-C5-C7-C8 149°; C5-C7-C8-N9 115°	0.092
4	O1-C2-O3-H21 0°; O1-C2-C4-C5 -17°; C2-C4-C5-O6 133°; C4-C5-C7-C8 -145°; C5-C7-C8-N9 -110°	0.098